Calculated geometry of C=Cc1cccc(S(=O)(=O)NCC2CC2)c1, C12H15NO2S (gas phase, Å, at the energy minimum)

Rotational constants (GHz): 0.590, 0.321, 0.259

31
C12H15NO2S
C 3.31 -1.33 -0.55
C -0.03 -3.08 -0.18
S -0.79 -0.08 2.38
H 5.04 -1.63 -1.70
H -3.67 2.63 -1.41
C 1.31 -0.86 0.81
C -1.56 3.33 -1.47
H 1.82 -0.01 1.22
C 4.04 -1.97 -1.47
H -2.45 1.30 -1.64
C -0.66 -2.27 0.75
C 0.02 -1.16 1.24
H 1.72 -3.44 -1.35
C 1.25 -2.79 -0.62
H -2.45 0.54 1.05
C 1.94 -1.68 -0.13
H -0.17 2.41 1.14
H -2.40 3.47 0.57
H 3.68 -2.84 -2.00
C -1.88 2.80 -0.11
C -2.65 2.30 -1.30
N -1.63 0.98 1.46
H -1.65 -2.50 1.12
O 0.23 0.67 3.04
O -1.76 -0.84 3.09
H -1.85 4.34 -1.70
H -0.37 1.30 -0.22
H -0.64 3.00 -1.93
C -0.91 1.87 0.55
H -0.55 -3.96 -0.56
H 3.73 -0.47 -0.06